Reaction enthalpies from bond strengths, computed (isolated molecules, 298.15 K, bond dissociation enthalpies in kcal/mol, ±0.4 kcal/mol)

ketene, C=C=O + chloromethane, CCl -> CC=C=O + hydrogen chloride, Cl; broken C-H in ketene, C=C=O 106.0, C-Cl in chloromethane, CCl 83.6; formed C-C in CC=C=O 92.2, H-Cl in hydrogen chloride, Cl 103.0; ΔH 189.6 - 195.2 = -5.6 kcal/mol